Enthalpies of isomers of C7H12O2 (calculated, isolated molecules, 298.15 K, ±0.19 kcal/mol)

| isomer | ΔH relative to the lowest isomer listed (kcal/mol) |
| --- | --- |
| CC/C=C/C(=O)CCO | 0.0 |
| CC/C=C\C(=O)CCO | 2.1 |